Computed bond lengths and angles (isolated molecules, atoms numbered as in the SMILES, hydrogens last)

**O=C(Nc1ncc[nH]1)[C@@H]1CCC[C@H](S(=O)(=O)[C@@H]2CCCSC2)O1**

bond: length (Å)
O1=C2: 1.223
C2-N3: 1.351
N3-C4: 1.387
C4:N5: 1.308
N5:C6: 1.382
C6:C7: 1.364
C7:N8: 1.380
C2-C9: 1.516
C9-C10: 1.521
C10-C11: 1.524
C11-C12: 1.526
C12-C13: 1.518
C13-S14: 1.804
S14=O15: 1.434
S14=O16: 1.436
S14-C17: 1.795
C17-C18: 1.544
C18-C19: 1.525
C19-C20: 1.521
C20-S21: 1.830
S21-C22: 1.806
C13-O23: 1.411
N8:C4: 1.350
O23-C9: 1.426
C22-C17: 1.523

angle: value (degrees)
O1-C2-N3: 124.4
O1-C2-C9: 120.5
N3-C2-C9: 115.1
C2-N3-C4: 125.0
N3-C4-N5: 123.4
N3-C4-N8: 123.1
N5-C4-N8: 113.5
C4-N5-C6: 104.0
N5-C6-C7: 110.8
C6-C7-N8: 105.5
C7-N8-C4: 106.2
C2-C9-C10: 110.9
C2-C9-O23: 108.5
C10-C9-O23: 111.3

**C=C(CO/C=C/F)c1ccc(C#N)cc1**

bond: length (Å)
C1=C2: 1.338
C2-C3: 1.498
C3-O4: 1.419
O4-C5: 1.355
C5=C6: 1.332
C6-F7: 1.348
C2-C8: 1.479
C8:C9: 1.399
C9:C10: 1.385
C10:C11: 1.396
C11-C12: 1.434
C12#N13: 1.158
C11:C14: 1.395
C14:C15: 1.386
C15:C8: 1.398

angle: value (degrees)
C1-C2-C3: 119.5
C1-C2-C8: 122.5
C3-C2-C8: 117.9
C2-C3-O4: 108.7
C3-O4-C5: 115.3
O4-C5-C6: 126.6
C5-C6-F7: 118.7
C2-C8-C9: 120.6
C2-C8-C15: 120.9
C9-C8-C15: 118.4
C8-C9-C10: 121.1
C9-C10-C11: 119.7
C10-C11-C12: 120.1
C10-C11-C14: 119.9

**C=C/C=C(\C(=O)CC#N)C1CC1**

bond: length (Å)
C1=C2: 1.341
C2-C3: 1.450
C3=C4: 1.352
C4-C5: 1.487
C5=O6: 1.212
C5-C7: 1.535
C7-C8: 1.460
C8#N9: 1.156
C4-C10: 1.492
C10-C11: 1.509
C11-C12: 1.503
C12-C10: 1.499

angle: value (degrees)
C1-C2-C3: 120.8
C2-C3-C4: 128.5
C3-C4-C5: 121.9
C3-C4-C10: 120.9
C5-C4-C10: 117.1
C4-C5-O6: 124.4
C4-C5-C7: 117.2
O6-C5-C7: 118.3
C5-C7-C8: 112.6
C7-C8-N9: 178.9
C4-C10-C11: 119.4
C4-C10-C12: 120.3
C11-C10-C12: 60.0
C10-C11-C12: 59.7

**N/C=C/CCO**

bond: length (Å)
N1-C2: 1.395
C2=C3: 1.338
C3-C4: 1.497
C4-C5: 1.524
C5-O6: 1.415

angle: value (degrees)
N1-C2-C3: 126.0
C2-C3-C4: 123.3
C3-C4-C5: 111.5
C4-C5-O6: 111.7

**N/C=C\CCO**

bond: length (Å)
N1-C2: 1.391
C2=C3: 1.342
C3-C4: 1.501
C4-C5: 1.524
C5-O6: 1.421

angle: value (degrees)
N1-C2-C3: 125.5
C2-C3-C4: 123.6
C3-C4-C5: 112.4
C4-C5-O6: 111.5

**CO[C@@H]1[C@@H](COc2ncc(C)nn2)[C@@H]1S(N)(=O)=O**

bond: length (Å)
C1-O2: 1.423
O2-C3: 1.379
C3-C4: 1.487
C4-C5: 1.508
C5-O6: 1.437
O6-C7: 1.335
C7:N8: 1.343
N8:C9: 1.310
C9:C10: 1.410
C10-C11: 1.494
C10:N12: 1.320
N12:N13: 1.342
C4-C14: 1.511
C14-S15: 1.760
S15-N16: 1.627
S15=O17: 1.432
S15=O18: 1.429
C14-C3: 1.511
N13:C7: 1.320

angle: value (degrees)
C1-O2-C3: 111.7
O2-C3-C4: 116.4
O2-C3-C14: 121.1
C4-C3-C14: 60.5
C3-C4-C5: 124.5
C3-C4-C14: 60.5
C5-C4-C14: 118.8
C4-C5-O6: 112.8
C5-O6-C7: 117.0
O6-C7-N8: 113.9
O6-C7-N13: 119.2
N8-C7-N13: 126.9
C7-N8-C9: 113.9
N8-C9-C10: 122.1